Calculated positions (Å) and forces (eV/Å, ±0.009), a distorted molecule. Atoms in the order of the SMILES, hydrogens last

## N/C=C\[SiH3]

Energy above the relaxed shape: 5.557 eV

atom x y z Fx Fy Fz
N1 0.362 1.725 0.729 1.523 -18.049 -5.248
C2 -0.332 0.530 1.071 -1.229 -2.843 3.342
C3 -0.564 -0.746 0.516 4.694 7.926 -6.146
Si4 0.040 -0.989 -1.396 11.218 8.546 10.667
H5 0.163 2.349 1.191 -4.223 15.068 9.791
H6 0.611 1.591 -0.141 1.888 1.114 -5.318
H7 -0.693 0.429 2.180 0.722 1.197 -1.818
H8 -1.028 -1.460 0.951 -3.048 -4.248 3.370
H9 1.349 -1.766 -1.192 -0.788 0.212 -0.507
H10 -0.701 -1.583 -2.011 -9.397 -7.027 -8.293
H11 0.703 0.479 -1.840 -1.360 -1.895 0.158